Calculated positions (Å), a molecule relaxed and distorted. Atoms in the order of the SMILES, hydrogens last

O=C(O)C(=O)C(=O)C(F)(F)F

0.486 eV higher:
Positions:
O1 -1.201 -0.798 1.311
C2 -0.270 -1.275 0.968
O3 0.335 -2.294 1.560
C4 0.431 -0.779 -0.293
O5 1.437 -1.293 -0.706
C6 -0.257 0.381 -1.024
O7 -0.775 0.221 -2.090
C8 -0.208 1.770 -0.351
F9 0.610 1.722 0.704
F10 0.259 2.669 -1.205
F11 -1.408 2.145 0.052
H12 1.127 -2.513 1.044

Relaxed:
Positions:
O1 -1.282 -0.756 1.341
C2 -0.270 -1.275 0.968
O3 0.335 -2.294 1.560
C4 0.431 -0.779 -0.293
O5 1.437 -1.293 -0.706
C6 -0.257 0.381 -1.024
O7 -0.775 0.221 -2.090
C8 -0.208 1.770 -0.351
F9 0.610 1.722 0.704
F10 0.259 2.669 -1.205
F11 -1.408 2.145 0.052
H12 1.127 -2.513 1.044